Deprotonation enthalpies (calculated, gas phase, 298.15 K, from a machine-learned potential, ±0.02 eV)

**CC(=O)NN1CCC(C(F)(F)F)C1**

ion formed: atom, deprotonation enthalpy (eV)
- CC(=O)[N-]N1CCC(C(F)(F)F)C1: N, 15.124
- [CH2-]C(=O)NN1CCC(C(F)(F)F)C1: C, 15.886

**CC(=O)NN1CCC(C)C1**

- CC(=O)[N-]N1CCC(C)C1: N, 15.395
- [CH2-]C(=O)NN1CCC(C)C1: C, 16.176

**CC(=O)NN1CCC(C=O)C1**

- CC(=O)[N-]N1CCC(C=O)C1: N, 15.086
- CC(=O)NN1CC[C-](C=O)C1: C, 15.342
- [CH2-]C(=O)NN1CCC(C=O)C1: C, 16.045

**CC(=O)NN1CCC(Cc2ccccc2)C1**

- CC(=O)[N-]N1CCC(Cc2ccccc2)C1: N, 15.339
- [CH2-]C(=O)NN1CCC(Cc2ccccc2)C1: C, 16.060

**CC(=O)NN1CCC(Cl)C1**

- CC(=O)[N-]N1CCC(Cl)C1: N, 15.181
- [CH2-]C(=O)NN1CCC(Cl)C1: C, 15.904

**CC(=O)NN1CCC(N(C)C)C1**

- CC(=O)[N-]N1CCC(N(C)C)C1: N, 15.402
- [CH2-]C(=O)NN1CCC(N(C)C)C1: C, 16.214

**CC(=O)NN1CCC(N)C1**

- CC(=O)[N-]N1CCC(N)C1: N, 15.356
- [CH2-]C(=O)NN1CCC(N)C1: C, 16.135
- CC(=O)NN1CCC([NH-])C1: N, 16.648

**CC(=O)NN1CCC(S(C)(=O)=O)C1**

- CC(=O)[N-]N1CCC(S(C)(=O)=O)C1: N, 14.705
- [CH2-]S(=O)(=O)C1CCN(NC(C)=O)C1: C, 15.468
- CC(=O)NN1CC[C-](S(C)(=O)=O)C1: C, 15.551
- [CH2-]C(=O)NN1CCC(S(C)(=O)=O)C1: C, 15.707